**Vibrations of C[C@@H](c1cnon1)[C@@H]1CC[C@@H](F)c2ccnc(OC(F)(F)F)c21, C14H13F4N3O2, computed (gas phase, harmonic)**

Vibrational wavenumbers, cm⁻¹: 15, 25, 42, 53, 71, 81, 98, 106, 140, 167, 200, 209, 220, 241, 280, 287, 314, 336, 356, 388, 420, 443, 451, 489, 527, 531, 544, 589, 623, 637, 642, 645, 669, 688, 716, 756, 780, 818, 830, 847, 858, 884, 888, 890, 910, 920, 924, 971, 988, 998, 1013, 1028, 1062, 1071, 1082, 1100, 1115, 1135, 1150, 1191, 1197, 1221, 1233, 1236, 1256, 1258, 1269, 1292, 1298, 1327, 1337, 1346, 1359, 1370, 1392, 1396, 1411, 1422, 1451, 1453, 1460, 1487, 1494, 1500, 1511, 1520, 1606, 1624, 1651, 3046, 3051, 3060, 3068, 3070, 3080, 3110, 3120, 3129, 3142, 3192, 3208, 3259
Zero-point energy: 702.0 kJ/mol
Entropy at 298.15 K (vibrations below 60 cm^-1 counted as 60): 597.6 J/(mol K)
Rotational constants (GHz): 0.350, 0.216, 0.179